**Calculated proton affinities (gas phase, 298.15 K, ±1.8 kJ/mol)**

Sc1cnncn1

ion formed: atom, proton affinity (kJ/mol)
Sc1cn[nH+]cn1: N, 894
Sc1c[nH+]ncn1: N, 869
Sc1cnnc[nH+]1: N, 832
[SH2+]c1cnncn1: S, 702

Sc1nc[nH]n1

Sc1n[nH]c[nH+]1: N, 889
Sc1nc[nH][nH+]1: N, 854
[SH2+]c1nc[nH]n1: S, 758

Sc1nn[nH]n1

Sc1n[nH]n[nH+]1: N, 841
Sc1nn[nH][nH+]1: N, 784
Sc1n[nH][nH+]n1: N, 774